Bond dissociation enthalpies (computed, isolated molecules, 298.15 K, from a machine-learned potential, ±0.02 eV)

C=CC1CC(S(C)(=O)=O)CCC1=O:

bond	radicals formed	bond dissociation enthalpy (eV)
C-C	vinyl radical, [CH]=C + CS(=O)(=O)C1C[CH]C(=O)CC1	3.958
C-S	C=CC1C[CH]CCC1=O + C[S](=O)=O	3.070
C-S	C=CC1CC([S](=O)=O)CCC1=O + methyl radical, [CH3]	3.103
C-H	[CH]=CC1CC(S(C)(=O)=O)CCC1=O + hydrogen atom, [H]	4.807
C-H	C=[C]C1CC(S(C)(=O)=O)CCC1=O + hydrogen atom, [H]	4.681
C-H	C=C[C]1CC(S(C)(=O)=O)CCC1=O + hydrogen atom, [H]	3.407
C-H	C=CC1[CH]C(S(C)(=O)=O)CCC1=O + hydrogen atom, [H]	4.254
C-H	C=CC1C[C](S(C)(=O)=O)CCC1=O + hydrogen atom, [H]	4.249
C-H	[CH2]S(=O)(=O)C1CCC(=O)C(C=C)C1 + hydrogen atom, [H]	4.523
C-H	C=CC1CC(S(C)(=O)=O)[CH]CC1=O + hydrogen atom, [H]	4.289
C-H	C=CC1CC(S(C)(=O)=O)C[CH]C1=O + hydrogen atom, [H]	3.960

COCn1ccnn1:

bond	radicals formed	bond dissociation enthalpy (eV)
C-O	methyl radical, [CH3] + [O]Cn1ccnn1	3.735
C-O	methoxy radical, C[O] + [CH2]n1ccnn1	3.612
C-N	[CH2]OC + C1=CN=N[N]1	4.131
C-H	[CH2]OCn1ccnn1 + hydrogen atom, [H]	4.249
C-H	CO[CH]n1ccnn1 + hydrogen atom, [H]	4.131
C-H	COCn1[c]cnn1 + hydrogen atom, [H]	5.268
C-H	COCn1c[c]nn1 + hydrogen atom, [H]	5.184

Oc1c[nH]c2cc(Br)ccc12:

bond	radicals formed	bond dissociation enthalpy (eV)
C-O	hydroxyl radical, [OH] + Brc1ccc2[c]c[nH]c2c1	4.892
C-Br	Oc1c[nH]c2c[c]ccc12 + bromine atom, [Br]	3.575
O-H	[O]c1c[nH]c2cc(Br)ccc12 + hydrogen atom, [H]	3.271
C-H	Oc1[c][nH]c2cc(Br)ccc12 + hydrogen atom, [H]	4.889
N-H	OC1=C[N]c2cc(Br)ccc21 + hydrogen atom, [H]	3.641
C-H	Oc1c[nH]c2[c]c(Br)ccc12 + hydrogen atom, [H]	4.981
C-H	Oc1c[nH]c2cc(Br)[c]cc12 + hydrogen atom, [H]	4.964
C-H	Oc1c[nH]c2cc(Br)c[c]c12 + hydrogen atom, [H]	4.890

NC1CN(C2CC2)CCO1:

bond	radicals formed	bond dissociation enthalpy (eV)
C-N	amino radical, [NH2] + [CH]1CN(C2CC2)CCO1	3.950
C-N	NC1C[N]CCO1 + [CH]1CC1	3.981
N-H	[NH]C1CN(C2CC2)CCO1 + hydrogen atom, [H]	4.457
C-H	N[C]1CN(C2CC2)CCO1 + hydrogen atom, [H]	4.144
C-H	NC1[CH]N(C2CC2)CCO1 + hydrogen atom, [H]	4.042
C-H	NC1CN([C]2CC2)CCO1 + hydrogen atom, [H]	4.330
C-H	NC1CN(C2[CH]C2)CCO1 + hydrogen atom, [H]	4.749
C-H	NC1CN(C2CC2)[CH]CO1 + hydrogen atom, [H]	4.054
C-H	NC1CN(C2CC2)C[CH]O1 + hydrogen atom, [H]	4.194

CSC1CC(F)CCC1=O:

bond	radicals formed	bond dissociation enthalpy (eV)
C-S	methyl radical, [CH3] + O=C1CCC(F)CC1[S]	3.277
C-S	C[S] + O=C1[CH]CC(F)CC1	2.810
C-F	CSC1C[CH]CCC1=O + fluorine atom, [F]	4.962
C-H	[CH2]SC1CC(F)CCC1=O + hydrogen atom, [H]	4.105
C-H	CS[C]1CC(F)CCC1=O + hydrogen atom, [H]	3.617
C-H	CSC1[CH]C(F)CCC1=O + hydrogen atom, [H]	4.291
C-H	CSC1C[C](F)CCC1=O + hydrogen atom, [H]	4.291
C-H	CSC1CC(F)[CH]CC1=O + hydrogen atom, [H]	4.336
C-H	CSC1CC(F)C[CH]C1=O + hydrogen atom, [H]	3.980

CC(C)c1cnc(C2CC2)nc1:

bond	radicals formed	bond dissociation enthalpy (eV)
C-C	methyl radical, [CH3] + C[CH]c1cnc(C2CC2)nc1	3.335
C-C	isopropyl radical, C[CH]C + [c]1cnc(C2CC2)nc1	4.467
C-C	CC(C)c1cn[c]nc1 + [CH]1CC1	4.925
C-H	[CH2]C(C)c1cnc(C2CC2)nc1 + hydrogen atom, [H]	4.409
C-H	C[C](C)c1cnc(C2CC2)nc1 + hydrogen atom, [H]	3.771
C-H	CC(C)c1[c]nc(C2CC2)nc1 + hydrogen atom, [H]	4.546
C-H	CC(C)c1cnc([C]2CC2)nc1 + hydrogen atom, [H]	4.475
C-H	CC(C)c1cnc(C2[CH]C2)nc1 + hydrogen atom, [H]	4.727

O=C(O)c1cccc(S(=O)(=O)NCC2CC2)c1:

bond	radicals formed	bond dissociation enthalpy (eV)
C-O	O=[C]c1cccc(S(=O)(=O)NCC2CC2)c1 + hydroxyl radical, [OH]	4.775
C-C	O=[C]O + O=S(=O)(NCC1CC1)c1c[c]ccc1	4.615
C-S	O=C(O)c1c[c]ccc1 + O=[S](=O)NCC1CC1	3.671
N-S	O=C(O)c1cccc([S](=O)=O)c1 + [NH]CC1CC1	3.273
C-N	[NH]S(=O)(=O)c1cccc(C(=O)O)c1 + [CH2]C1CC1	3.821
C-C	[CH2]NS(=O)(=O)c1cccc(C(=O)O)c1 + [CH]1CC1	4.128
O-H	[O]C(=O)c1cccc(S(=O)(=O)NCC2CC2)c1 + hydrogen atom, [H]	4.783
C-H	O=C(O)c1[c]ccc(S(=O)(=O)NCC2CC2)c1 + hydrogen atom, [H]	4.962
C-H	O=C(O)c1c[c]cc(S(=O)(=O)NCC2CC2)c1 + hydrogen atom, [H]	4.925
C-H	O=C(O)c1cc[c]c(S(=O)(=O)NCC2CC2)c1 + hydrogen atom, [H]	4.967
N-H	O=C(O)c1cccc(S(=O)(=O)[N]CC2CC2)c1 + hydrogen atom, [H]	4.417
C-H	O=C(O)c1cccc(S(=O)(=O)N[CH]C2CC2)c1 + hydrogen atom, [H]	4.073
C-H	O=C(O)c1cccc(S(=O)(=O)NC[C]2CC2)c1 + hydrogen atom, [H]	4.672
C-H	O=C(O)c1cccc(S(=O)(=O)NCC2[CH]C2)c1 + hydrogen atom, [H]	4.733
C-H	O=C(O)c1[c]c(S(=O)(=O)NCC2CC2)ccc1 + hydrogen atom, [H]	4.992